Computed bond dissociation enthalpy by substituent (isolated molecules, 298.15 K, machine-learned potential, ±2 kJ/mol)

substituent      molecule                           product                                 bond dissociation enthalpy (kJ/mol)
H                CS(=O)(=O)COC(=O)CN                CS(=O)(=O)C[O] + NC[C]=O                414
acetamido        CC(=O)NC(N)C(=O)OCS(C)(=O)=O       CC(=O)NC(N)[C]=O + CS(=O)(=O)C[O]       429
nitro            CS(=O)(=O)COC(=O)C(N)[N+](=O)[O-]  CS(=O)(=O)C[O] + NC([C]=O)[N+](=O)[O-]  417
methylthio       CSC(N)C(=O)OCS(C)(=O)=O            CSC(N)[C]=O + CS(=O)(=O)C[O]            426
bromo            CS(=O)(=O)COC(=O)C(N)Br            CS(=O)(=O)C[O] + NC(Br)[C]=O            423
isopropyl        CC(C)C(N)C(=O)OCS(C)(=O)=O         CC(C)C(N)[C]=O + CS(=O)(=O)C[O]         418
hydroxy          CS(=O)(=O)COC(=O)C(N)O             CS(=O)(=O)C[O] + NC(O)[C]=O             426
methoxycarbonyl  COC(=O)C(N)C(=O)OCS(C)(=O)=O       COC(=O)C(N)[C]=O + CS(=O)(=O)C[O]       420

substituent      molecule                      product                             bond dissociation enthalpy (kJ/mol)
methylthio       CSc1ccc(C2CC2)[nH]1           CSc1[c]cc(C2CC2)[nH]1 + [H]         500
H                c1c[nH]c(C2CC2)c1             [c]1c[nH]c(C2CC2)c1 + [H]           498
hydroxymethyl    OCc1ccc(C2CC2)[nH]1           OCc1[c]cc(C2CC2)[nH]1 + [H]         498
methoxycarbonyl  COC(=O)c1ccc(C2CC2)[nH]1      COC(=O)c1[c]cc(C2CC2)[nH]1 + [H]    502
benzyl           c1ccc(Cc2ccc(C3CC3)[nH]2)cc1  [c]1cc(C2CC2)[nH]c1Cc1ccccc1 + [H]  498
trifluoromethyl  FC(F)(F)c1ccc(C2CC2)[nH]1     FC(F)(F)c1[c]cc(C2CC2)[nH]1 + [H]   503
carboxy          O=C(O)c1ccc(C2CC2)[nH]1       O=C(O)c1[c]cc(C2CC2)[nH]1 + [H]     502
mercapto         Sc1ccc(C2CC2)[nH]1            Sc1[c]cc(C2CC2)[nH]1 + [H]          501

substituent      molecule                 product                           bond dissociation enthalpy (kJ/mol)
H                CCP(C)(C)=O              [CH2]CP(C)(C)=O + [H]             421
methylsulfonyl   CP(C)(=O)CCS(C)(=O)=O    CP(C)(=O)C[CH]S(C)(=O)=O + [H]    413
dimethylamino    CN(C)CCP(C)(C)=O         CN(C)[CH]CP(C)(C)=O + [H]         382
phenyl           CP(C)(=O)CCc1ccccc1      CP(C)(=O)C[CH]c1ccccc1 + [H]      367
cyano            CP(C)(=O)CCC#N           CP(C)(=O)C[CH]C#N + [H]           384
methoxycarbonyl  COC(=O)CCP(C)(C)=O       COC(=O)[CH]CP(C)(C)=O + [H]       386
nitro            CP(C)(=O)CC[N+](=O)[O-]  CP(C)(=O)C[CH][N+](=O)[O-] + [H]  395
acetyl           CC(=O)CCP(C)(C)=O        CC(=O)[CH]CP(C)(C)=O + [H]        380